# Calculated acidities (gas phase, 298.15 K, ±1.9 kJ/mol)

## O=S(=O)(CF)NCCO

| ion formed | atom | deprotonation enthalpy (kJ/mol) |
| --- | --- | --- |
| O=S(=O)(CF)[N-]CCO | N | 1400 |
| O=S(=O)([CH-]F)NCCO | C | 1517 |

## C#CCOC=CCF

| ion formed | atom | deprotonation enthalpy (kJ/mol) |
| --- | --- | --- |
| [C-]#CCOC=CCF | C | 1536 |

## NC(=O)CC(=O)CC=O

| ion formed | atom | deprotonation enthalpy (kJ/mol) |
| --- | --- | --- |
| NC(=O)CC(=O)[CH-]C=O | C | 1359 |
| NC(=O)[CH-]C(=O)CC=O | C | 1384 |
| [NH-]C(=O)CC(=O)CC=O | N | 1446 |

## CC(=O)CC(F)Cl

| ion formed | atom | deprotonation enthalpy (kJ/mol) |
| --- | --- | --- |
| [CH2-]C(=O)CC(F)Cl | C | 1492 |

## SCCCCC1CC1

| ion formed | atom | deprotonation enthalpy (kJ/mol) |
| --- | --- | --- |
| [S-]CCCCC1CC1 | S | 1477 |